Electron affinities of radicals (calculated, isolated molecules, 298.15 K, ±0.03 eV)

| radical | anion | electron affinity (eV) |
| --- | --- | --- |
| CC(C)(C)C1C[CH]C(=O)C(S(C)(=O)=O)C1 | CC(C)(C)C1C[CH-]C(=O)C(S(C)(=O)=O)C1 | 2.304 |
| CC(C)(C)C1CCC(=O)[C](S(C)(=O)=O)C1 | CC(C)(C)C1CCC(=O)[C-](S(C)(=O)=O)C1 | 2.868 |
| [CH2]S(=O)(=O)C1CC(C(C)(C)C)CCC1=O | [CH2-]S(=O)(=O)C1CC(C(C)(C)C)CCC1=O | 2.530 |
| CC(C)(C)C1C[CH]C(=O)C([N+](=O)[O-])C1 | CC(C)(C)C1C[CH-]C(=O)C([N+](=O)[O-])C1 | 2.292 |
| CC(C)(C)C1C[CH]C(=O)CC1 | CC(C)(C)C1C[CH-]C(=O)CC1 | 1.605 |
| CC(C)(C)[C]1CCCCC1=O | CC(C)(C)[C-]1CCCCC1=O | 1.643 |
| CC(C)(C)C1CCC[CH]C1=O | CC(C)(C)C1CCC[CH-]C1=O | 1.725 |